## Computed conformers (gas phase, atoms numbered as in the SMILES, hydrogens last, ±0.1 kcal/mol)

### CCC(=O)CF

conformer	shape	relative energy (kcal/mol)
1	C1-C2-C3-O4 -1°; C2-C3-C5-F6 0°	0.00
2	C1-C2-C3-O4 -107°; C2-C3-C5-F6 11°	1.14
3	C1-C2-C3-O4 0°; C2-C3-C5-F6 179°	2.12

### CC(=O)[C@]1(C(=O)O[C@]2(O)CCNC[C@H]2F)CCN1

conformer	shape	relative energy (kcal/mol)
1	C1-C2-C4-C5 45°; C2-C4-C5-O6 -122°; C4-C5-O7-C8 179°; C5-O7-C8-O9 52°; O7-C8-O9-H22 -63°; O7 on C8 equatorial; O9 on C8 axial; F15 on C14 equatorial; hydrogen bond O9-H···O6 2.00 Å	0.00
2	C1-C2-C4-C5 -66°; C2-C4-C5-O6 -64°; C4-C5-O7-C8 -174°; C5-O7-C8-O9 50°; O7-C8-O9-H22 -64°; O7 on C8 equatorial; O9 on C8 axial; F15 on C14 equatorial; hydrogen bond O9-H···O6 2.00 Å	3.07
3	C1-C2-C4-C5 89°; C2-C4-C5-O6 -59°; C4-C5-O7-C8 -178°; C5-O7-C8-O9 -179°; O7-C8-O9-H22 73°; O7 on C8 equatorial; O9 on C8 axial; F15 on C14 equatorial	4.72
4	C1-C2-C4-C5 -45°; C2-C4-C5-O6 -87°; C4-C5-O7-C8 -178°; C5-O7-C8-O9 180°; O7-C8-O9-H22 70°; O7 on C8 equatorial; O9 on C8 axial; F15 on C14 equatorial	5.11
5	C1-C2-C4-C5 85°; C2-C4-C5-O6 -69°; C4-C5-O7-C8 -168°; C5-O7-C8-O9 60°; O7-C8-O9-H22 68°; O7 on C8 equatorial; O9 on C8 axial; F15 on C14 equatorial	6.18